**Calculated bond dissociation enthalpy by substituent (gas phase, 298.15 K, from a machine-learned potential, ±0.5 kcal/mol)**

substituent      molecule                             product                                 bond dissociation enthalpy (kcal/mol)
hydroxy          CCc1cccc(S(=O)(=O)NCO)c1             CCc1c[c]ccc1 + O=[S](=O)NCO             87.4
fluoro           CCc1cccc(S(=O)(=O)NCF)c1             CCc1c[c]ccc1 + O=[S](=O)NCF             86.4
acetamido        CCc1cccc(S(=O)(=O)NCNC(C)=O)c1       CCc1c[c]ccc1 + CC(=O)NCN[S](=O)=O       86.8
isopropyl        CCc1cccc(S(=O)(=O)NCC(C)C)c1         CCc1c[c]ccc1 + CC(C)CN[S](=O)=O         84.9
ethyl            CCCNS(=O)(=O)c1cccc(CC)c1            CCCN[S](=O)=O + CCc1c[c]ccc1            85.5
methylthio       CCc1cccc(S(=O)(=O)NCSC)c1            CCc1c[c]ccc1 + CSCN[S](=O)=O            85.8
nitro            CCc1cccc(S(=O)(=O)NC[N+](=O)[O-])c1  CCc1c[c]ccc1 + O=[N+]([O-])CN[S](=O)=O  88.3
dimethylamino    CCc1cccc(S(=O)(=O)NCN(C)C)c1         CCc1c[c]ccc1 + CN(C)CN[S](=O)=O         85.2
acetoxy          CCc1cccc(S(=O)(=O)NCOC(C)=O)c1       CCc1c[c]ccc1 + CC(=O)OCN[S](=O)=O       87.8
tert-butyl       CCc1cccc(S(=O)(=O)NCC(C)(C)C)c1      CCc1c[c]ccc1 + CC(C)(C)CN[S](=O)=O      85.5
ethynyl          C#CCNS(=O)(=O)c1cccc(CC)c1           C#CCN[S](=O)=O + CCc1c[c]ccc1           85.8
aminomethyl      CCc1cccc(S(=O)(=O)NCCN)c1            CCc1c[c]ccc1 + NCCN[S](=O)=O            85.0
methoxycarbonyl  CCc1cccc(S(=O)(=O)NCC(=O)OC)c1       CCc1c[c]ccc1 + COC(=O)CN[S](=O)=O       86.8
carboxy          CCc1cccc(S(=O)(=O)NCC(=O)O)c1        CCc1c[c]ccc1 + O=C(O)CN[S](=O)=O        86.4
formyl           CCc1cccc(S(=O)(=O)NCC=O)c1           CCc1c[c]ccc1 + O=CCN[S](=O)=O           86.3
carbamoyl        CCc1cccc(S(=O)(=O)NCC(N)=O)c1        CCc1c[c]ccc1 + NC(=O)CN[S](=O)=O        85.8
chloro           CCc1cccc(S(=O)(=O)NCCl)c1            CCc1c[c]ccc1 + O=[S](=O)NCCl            86.5
methylsulfonyl   CCc1cccc(S(=O)(=O)NCS(C)(=O)=O)c1    CCc1c[c]ccc1 + CS(=O)(=O)CN[S](=O)=O    87.2
methyl           CCNS(=O)(=O)c1cccc(CC)c1             CCN[S](=O)=O + CCc1c[c]ccc1             85.1
hydroxymethyl    CCc1cccc(S(=O)(=O)NCCO)c1            CCc1c[c]ccc1 + O=[S](=O)NCCO            85.6

substituent                molecule                    product                             bond dissociation enthalpy (kcal/mol)
fluoro                     NCCC(F)CO                   NCC[C](F)CO + [H]                   96.3
2-oxopropyl                CC(=O)CC(CO)CCN             CC(=O)C[C](CO)CCN + [H]             96.8
silyl                      NCCC([SiH3])CO              NCC[C]([SiH3])CO + [H]              93.0
H                          NCCCCO                      NCC[CH]CO + [H]                     99.7
acetamido                  CC(=O)NC(CO)CCN             CC(=O)N[C](CO)CCN + [H]             91.2
phenoxy                    NCCC(CO)Oc1ccccc1           NCC[C](CO)Oc1ccccc1 + [H]           95.2
tert-butyl                 CC(C)(C)C(CO)CCN            CC(C)(C)[C](CO)CCN + [H]            92.0
trifluoromethoxy           NCCC(CO)OC(F)(F)F           NCC[C](CO)OC(F)(F)F + [H]           99.8
4-fluorophenyl             NCCC(CO)c1ccc(F)cc1         NCC[C](CO)c1ccc(F)cc1 + [H]         86.3
hydroxy                    NCCC(O)CO                   NCC[C](O)CO + [H]                   93.3
carboxymethyl              NCCC(CO)CC(=O)O             NCC[C](CO)CC(=O)O + [H]             93.3
4-(trifluoromethyl)phenyl  NCCC(CO)c1ccc(C(F)(F)F)cc1  NCC[C](CO)c1ccc(C(F)(F)F)cc1 + [H]  86.4